**Conformers (computed, gas phase, atoms numbered as in the SMILES, hydrogens last, ±0.004 eV)**

C(=N\c1[nH]nc2ccncc12)/c1cc(CC2CCCCC2)nnn1:

conformer	shape	ΔE (eV)
1	C1-N2-C3-N4 -173°; N2-C1-C12-C13 3°; C13-C14-C15-C16 -105°; C14-C15-C16-C17 64°; C15 on C16 equatorial	0.000
2	C1-N2-C3-N4 175°; N2-C1-C12-C13 -2°; C13-C14-C15-C16 -76°; C14-C15-C16-C17 173°; C15 on C16 equatorial	0.014
3	C1-N2-C3-N4 178°; N2-C1-C12-C13 -1°; C13-C14-C15-C16 -90°; C14-C15-C16-C17 -63°; C15 on C16 equatorial	0.036
4	C1-N2-C3-N4 -176°; N2-C1-C12-C13 2°; C13-C14-C15-C16 -87°; C14-C15-C16-C17 -60°; C15 on C16 equatorial	0.036
5	C1-N2-C3-N4 -173°; N2-C1-C12-C13 4°; C13-C14-C15-C16 -86°; C14-C15-C16-C17 -62°; C15 on C16 equatorial	0.038

CC(=O)C1CCCCC1:

conformer	shape	ΔE (eV)
1	C1-C2-C4-C5 164°; C2 on C4 equatorial	0.000
2	C1-C2-C4-C5 -50°; C2 on C4 axial	0.019
3	C1-C2-C4-C5 -80°; C2 on C4 equatorial	0.025
4	C1-C2-C4-C5 167°	0.236